Electron affinities of radicals, calculated (isolated molecules, 298.15 K, machine-learned potential, ±2 kJ/mol)

| radical | anion | electron affinity (kJ/mol) |
| --- | --- | --- |
| [NH]C(=O)CCc1cccc(Br)c1 | [NH-]C(=O)CCc1cccc(Br)c1 | 302 |
| NC(=O)[CH]Cc1cccc(Br)c1 | NC(=O)[CH-]Cc1cccc(Br)c1 | 180 |